Bond dissociation enthalpies, calculated (gas phase, 298.15 K, from a machine-learned potential, ±0.017 eV)

FCF

{"bond": "C-F", "radicals_formed": "fluorine atom ([F]) + [CH2]F", "bond_dissociation_enthalpy_ev": 5.187}
{"bond": "C-H", "radicals_formed": "F[CH]F + hydrogen atom ([H])", "bond_dissociation_enthalpy_ev": 4.406}

FCOC(F)(F)F

{"bond": "C-F", "radicals_formed": "fluorine atom ([F]) + [CH2]OC(F)(F)F", "bond_dissociation_enthalpy_ev": 5.011}
{"bond": "C-O", "radicals_formed": "[CH2]F + [O]C(F)(F)F", "bond_dissociation_enthalpy_ev": 4.455}
{"bond": "C-O", "radicals_formed": "[O]CF + F[C](F)F", "bond_dissociation_enthalpy_ev": 4.287}
{"bond": "C-F", "radicals_formed": "FCO[C](F)F + fluorine atom ([F])", "bond_dissociation_enthalpy_ev": 5.540}
{"bond": "C-H", "radicals_formed": "F[CH]OC(F)(F)F + hydrogen atom ([H])", "bond_dissociation_enthalpy_ev": 4.440}